Computed reaction energies (gas phase, 298.15 K, from a machine-learned potential, ±3 kJ/mol)

reaction: heat of reaction (kJ/mol)
- O=CCC(O)C(F)(F)F + hydroxylamine (NO) → ON=CCC(O)C(F)(F)F + water (O): -54
- O=CCC(O)C(F)F → O=CCC(=O)C(F)F + hydrogen ([H][H]): 102
- O=CCC(O)C1CC1 + hydrogen peroxide (OO) → O=C(O)CC(O)C1CC1 + water (O): -372